Geometry and vibrations of C#Cc1cc(CC#N)[nH]n1, C7H5N3, computed (gas phase, Å, at the energy minimum)

Vibrational wavenumbers, cm⁻¹: 24, 99, 123, 152, 252, 316, 342, 447, 458, 539, 577, 614, 627, 672, 674, 710, 746, 812, 946, 954, 1002, 1044, 1150, 1203, 1235, 1298, 1317, 1424, 1465, 1477, 1499, 1608, 2184, 2303, 3068, 3109, 3273, 3464, 3640
Zero-point energy: 67.0 kcal/mol
Entropy at 298.15 K (vibrations below 60 cm^-1 counted as 60): 390.2 J/(mol K)
Rotational constants (GHz): 5.987, 0.664, 0.600

15
C7H5N3
H 1.712 2.020 -0.809
C 0.144 0.206 0.932
C 1.711 0.766 -2.471
H 2.643 0.541 -0.622
H -0.420 -0.527 -2.092
N -0.399 -0.391 -1.095
C -1.050 -0.550 0.904
C -2.521 -1.210 2.981
C 1.716 0.951 -1.021
C 0.532 0.286 -0.384
H -3.113 -1.472 3.822
H 0.633 0.625 1.792
C -1.861 -0.919 2.014
N -1.374 -0.911 -0.340
N 1.648 0.584 -3.611